Electron affinities of radicals (computed, isolated molecules, 298.15 K, ±0.5 kcal/mol):

radical               anion                  electron affinity (kcal/mol)
Cc1ncc(C([NH])=O)cn1  Cc1ncc(C([NH-])=O)cn1  78.7